Isomers of C7H6OS, calculated (isolated molecules, 298.15 K, ±0.4 kcal/mol):

| isomer | relative enthalpy (kcal/mol) |
| --- | --- |
| C#Cc1cocc1SC | 54.8 |
| C#Cc1ccc(OC)s1 | 54.7 |
| C#CCc1ccc(S)o1 | 54.0 |
| C#Cc1cscc1OC | 52.6 |
| C#CCc1ccc(O)s1 | 48.7 |
| C#Cc1ccc(CO)s1 | 44.6 |
| C#Cc1cscc1CO | 43.2 |
| CC#Cc1ccc(O)s1 | 41.0 |
| C=Cc1cscc1C=O | 18.2 |
| O=Cc1cccc(S)c1 | 0.8 |
| O=Cc1ccc(S)cc1 | 0.4 |
| O=Cc1ccccc1S | 0.0 |